Geometry and vibrations of N=C(COC(F)(F)F)CC(=O)O, C5H6F3NO3 (calculated, gas phase, Å, at the energy minimum)

Frequencies (harmonic, cm-1): 18, 33, 42, 71, 101, 163, 183, 260, 292, 398, 439, 459, 468, 524, 577, 625, 630, 661, 674, 712, 838, 874, 909, 942, 998, 1067, 1098, 1137, 1168, 1202, 1225, 1268, 1290, 1303, 1316, 1369, 1416, 1450, 1456, 1513, 1721, 1815, 3051, 3055, 3123, 3129, 3464, 3767
Zero-point energy: 77.6 kcal/mol
Entropy at 298.15 K (vibrations below 60 cm^-1 counted as 60): 456.7 J/(mol K)
Rotational constants (GHz): 1.977, 0.416, 0.380

18
N=C(COC(F)(F)F)CC(=O)O
N 1.7849 0.3194 -1.1659
C 0.5765 0.1773 -0.8095
C 0.0980 -0.6999 0.3177
O 1.2191 -1.4244 0.8254
C 0.9995 -2.0674 1.9809
F 2.0981 -2.7221 2.3031
F 0.6943 -1.2355 2.9792
F -0.0061 -2.9446 1.8897
C -0.4930 0.9029 -1.5785
C -1.2710 1.8974 -0.7561
O -1.1987 2.0462 0.4354
O -2.0947 2.6213 -1.5340
H 2.3949 -0.2435 -0.5743
H -0.6535 -1.4010 -0.0505
H -0.3429 -0.0782 1.0956
H -1.2147 0.1988 -2.0004
H -0.0271 1.4250 -2.4112
H -2.5635 3.2282 -0.9468